Computed reaction enthalpies from bond strengths (isolated molecules, 298.15 K, bond dissociation enthalpies in kcal/mol, ±0.6 kcal/mol)

CC(C)C(CN(C)C)C(=O)O + ClCl → CC(C)C(CN(C)CCl)C(=O)O + Cl; broken C-H in CC(C)C(CN(C)C)C(=O)O 94.2, Cl-Cl in ClCl 57.8; formed C-Cl in CC(C)C(CN(C)CCl)C(=O)O 82.2, H-Cl in Cl 103.0; ΔH 152.0 - 185.2 = -33.2 kcal/mol